# Calculated conformers (isolated molecules, atoms numbered as in the SMILES, hydrogens last, machine-learned potential, ±0.4 kJ/mol)

## CC(C)(C)[C@H]1CC[C@@](F)([C@@](C)(O)[C@H]2CCNC2)S1

conformer: shape | relative energy (kJ/mol)
1: C1-C2-C5-C6 69°; C7-C8-C10-C11 -55°; C8-C10-O12-H36 56°; C8-C10-C13-C14 75° | 0.0
2: C1-C2-C5-C6 69°; C7-C8-C10-C11 -49°; C8-C10-O12-H36 51°; C8-C10-C13-C14 179° | 0.7
3: C1-C2-C5-C6 -53°; C7-C8-C10-C11 69°; C8-C10-O12-H36 48°; C8-C10-C13-C14 -178° | 5.0
4: C1-C2-C5-C6 -58°; C7-C8-C10-C11 -179°; C8-C10-O12-H36 -56°; C8-C10-C13-C14 81° | 5.6
5: C1-C2-C5-C6 -175°; C7-C8-C10-C11 -174°; C8-C10-O12-H36 -60°; C8-C10-C13-C14 179° | 6.8

## CCc1cccnc1NP(C)C

1: C1-C2-C3-C4 -101°; N7-C8-N9-P10 0°; C8-N9-P10-C11 -52° | 0.0
2: C1-C2-C3-C4 0°; N7-C8-N9-P10 -1°; C8-N9-P10-C11 -50° | 0.2
3: C1-C2-C3-C4 -103°; N7-C8-N9-P10 5°; C8-N9-P10-C11 178° | 5.1
4: C1-C2-C3-C4 -1°; N7-C8-N9-P10 6°; C8-N9-P10-C11 -83° | 5.5